**Conformers (calculated, isolated molecules, atoms numbered as in the SMILES, hydrogens last, from a machine-learned potential, ±0.1 kcal/mol)**

O=C(Nc1cncnn1)c1ccc(O)c(OC(F)(F)F)c1

{"conformer": "1", "shape": "O1-C2-N3-C4 -1°; C2-N3-C4-C5 -9°; O1-C2-C10-C11 159°; C12-C13-O14-H27 -178°; C13-C15-O16-C17 107°", "relative_energy_kcal_per_mol": 0.00}
{"conformer": "2", "shape": "O1-C2-N3-C4 0°; C2-N3-C4-C5 7°; O1-C2-C10-C11 -163°; C12-C13-O14-H27 -178°; C13-C15-O16-C17 106°", "relative_energy_kcal_per_mol": 0.05}
{"conformer": "3", "shape": "O1-C2-N3-C4 -1°; C2-N3-C4-C5 12°; O1-C2-C10-C11 21°; C12-C13-O14-H27 178°; C13-C15-O16-C17 -105°", "relative_energy_kcal_per_mol": 0.32}
{"conformer": "4", "shape": "O1-C2-N3-C4 0°; C2-N3-C4-C5 -8°; O1-C2-C10-C11 161°; C12-C13-O14-H27 -180°; C13-C15-O16-C17 173°", "relative_energy_kcal_per_mol": 0.37}
{"conformer": "5", "shape": "O1-C2-N3-C4 0°; C2-N3-C4-C5 13°; O1-C2-C10-C11 22°; C12-C13-O14-H27 -180°; C13-C15-O16-C17 -178°", "relative_energy_kcal_per_mol": 0.94}

C=CCC1(C)OCCO1

{"conformer": "1", "shape": "C1-C2-C3-C4 123°; C2-C3-C4-C5 -58°", "relative_energy_kcal_per_mol": 0.00}
{"conformer": "2", "shape": "C1-C2-C3-C4 115°; C2-C3-C4-C5 179°", "relative_energy_kcal_per_mol": 0.02}
{"conformer": "3", "shape": "C1-C2-C3-C4 111°; C2-C3-C4-C5 53°", "relative_energy_kcal_per_mol": 0.90}
{"conformer": "4", "shape": "C1-C2-C3-C4 111°; C2-C3-C4-C5 60°", "relative_energy_kcal_per_mol": 1.15}
{"conformer": "5", "shape": "C1-C2-C3-C4 -24°; C2-C3-C4-C5 -60°", "relative_energy_kcal_per_mol": 2.18}

CN(C)c1cccc(C(=O)NCBr)c1

{"conformer": "1", "shape": "C1-N2-C4-C5 17°; C7-C8-C9-O10 -156°; C8-C9-N11-C12 -172°; C9-N11-C12-Br13 91°", "relative_energy_kcal_per_mol": 0.00}
{"conformer": "2", "shape": "C1-N2-C4-C5 16°; C7-C8-C9-O10 154°; C8-C9-N11-C12 170°; C9-N11-C12-Br13 -91°", "relative_energy_kcal_per_mol": 0.10}
{"conformer": "3", "shape": "C1-N2-C4-C5 163°; C7-C8-C9-O10 26°; C8-C9-N11-C12 173°; C9-N11-C12-Br13 -85°", "relative_energy_kcal_per_mol": 0.59}

O=C(Oc1cnnnc1)c1nc(S(=O)(=O)c2cnncn2)ns1

{"conformer": "1", "shape": "O1-C2-O3-C4 0°; C2-O3-C4-C5 -143°; O1-C2-C10-N11 178°; N11-C12-S13-O14 162°; C12-S13-C16-C17 -129°", "relative_energy_kcal_per_mol": 0.00}
{"conformer": "2", "shape": "O1-C2-O3-C4 0°; C2-O3-C4-C5 -40°; O1-C2-C10-N11 -178°; N11-C12-S13-O14 -101°; C12-S13-C16-C17 123°", "relative_energy_kcal_per_mol": 0.38}
{"conformer": "3", "shape": "O1-C2-O3-C4 -1°; C2-O3-C4-C5 -148°; O1-C2-C10-N11 178°; N11-C12-S13-O14 107°; C12-S13-C16-C17 -124°", "relative_energy_kcal_per_mol": 0.41}
{"conformer": "4", "shape": "O1-C2-O3-C4 -1°; C2-O3-C4-C5 -146°; O1-C2-C10-N11 179°; N11-C12-S13-O14 -86°; C12-S13-C16-C17 111°", "relative_energy_kcal_per_mol": 0.49}
{"conformer": "5", "shape": "O1-C2-O3-C4 0°; C2-O3-C4-C5 142°; O1-C2-C10-N11 5°; N11-C12-S13-O14 65°; C12-S13-C16-C17 127°", "relative_energy_kcal_per_mol": 0.83}

[N-]=[N+]=C[C@@H]1C[C@@H](C=O)CO1

{"conformer": "1", "shape": "N2-C3-C4-C5 37°; C5-C6-C7-O8 -4°", "relative_energy_kcal_per_mol": 0.00}
{"conformer": "2", "shape": "N2-C3-C4-C5 16°; C5-C6-C7-O8 -120°", "relative_energy_kcal_per_mol": 0.07}
{"conformer": "3", "shape": "N2-C3-C4-C5 -153°; C5-C6-C7-O8 -6°", "relative_energy_kcal_per_mol": 0.08}
{"conformer": "4", "shape": "N2-C3-C4-C5 -148°; C5-C6-C7-O8 105°", "relative_energy_kcal_per_mol": 0.58}
{"conformer": "5", "shape": "N2-C3-C4-C5 -168°; C5-C6-C7-O8 -119°", "relative_energy_kcal_per_mol": 0.73}

[N-]=[N+]=C[C@@H]1C[C@H](C=O)CO1

{"conformer": "1", "shape": "N2-C3-C4-C5 -150°; C5-C6-C7-O8 2°", "relative_energy_kcal_per_mol": 0.00}
{"conformer": "2", "shape": "N2-C3-C4-C5 -151°; C5-C6-C7-O8 121°", "relative_energy_kcal_per_mol": 0.46}
{"conformer": "3", "shape": "N2-C3-C4-C5 -174°; C5-C6-C7-O8 -5°", "relative_energy_kcal_per_mol": 0.58}
{"conformer": "4", "shape": "N2-C3-C4-C5 39°; C5-C6-C7-O8 121°", "relative_energy_kcal_per_mol": 0.61}
{"conformer": "5", "shape": "N2-C3-C4-C5 -149°; C5-C6-C7-O8 -6°", "relative_energy_kcal_per_mol": 1.76}